**Weakest bonds of unstable molecules, computed (isolated molecules, 298.15 K, machine-learned potential, ±0.5 kcal/mol)**

molecule: weakest bond | bond dissociation enthalpy (kcal/mol)
- O=[N+]([O-])N1CCN(CO)CC1: N-N | 48.2
- CN(C)CO[N+](=O)[O-]: N-O | 41.0
- C#CC(N[N+](=O)[O-])C(=O)O: N-N | 50.4
- O=C(Cc1ccc(F)cc1)OO[N+](=O)[O-]: N-O | 28.9
- CC(C)C1CC(=O)N([N+](=O)[O-])C1: N-N | 47.0
- OOC1CC(F)CO1: O-O | 45.8
- O=C(OO)c1ccccn1: O-O | 45.2
- COc1ccc(O[N+](=O)[O-])cc1: N-O | 14.8
- CC(=O)OCCCCN[N+](=O)[O-]: N-N | 51.6